Calculated tautomeric equilibria (gas phase, 298.15 K, ±2 kJ/mol)

{"tautomer_a": "C=CC1C=C(O)N(N)CC1", "tautomer_b": "C=CC1CCN(N)C(=O)C1", "delta_h_a_to_b_kj_per_mol": -90, "delta_g_a_to_b_kj_per_mol": -92, "b_at_equilibrium": ">99"}
{"tautomer_a": "C=CC1C=C(O)N(N=C(C)O)CC1", "tautomer_b": "C=CC1CCN(NC(C)=O)C(=O)C1", "delta_h_a_to_b_kj_per_mol": -113, "delta_g_a_to_b_kj_per_mol": -118, "b_at_equilibrium": ">99"}
{"tautomer_a": "C=CC1C=C(O)N(NC(C)=O)CC1", "tautomer_b": "C=CC1CCN(NC(C)=O)C(=O)C1", "delta_h_a_to_b_kj_per_mol": -94, "delta_g_a_to_b_kj_per_mol": -97, "b_at_equilibrium": ">99"}
{"tautomer_a": "C=CC1CCN(NC(=C)O)C(=O)C1", "tautomer_b": "C=CC1CCN(NC(C)=O)C(=O)C1", "delta_h_a_to_b_kj_per_mol": -96, "delta_g_a_to_b_kj_per_mol": -102, "b_at_equilibrium": ">99"}
{"tautomer_a": "C=CC1CCN(N=C(C)O)C(=O)C1", "tautomer_b": "C=CC1CCN(NC(C)=O)C(=O)C1", "delta_h_a_to_b_kj_per_mol": -21, "delta_g_a_to_b_kj_per_mol": -26, "b_at_equilibrium": ">99"}